Distorted molecules, computed forces (eV/Å, ±0.009) and positions (Å). Atoms in the order of the SMILES, hydrogens last

O/C=C\C=C/C(F)F:

Energy above the relaxed shape: 3.877 eV

atom Fx Fy Fz x y z
O1 -2.465 -2.047 -4.557 1.586 0.183 1.527
C2 7.937 4.612 14.518 0.641 -0.953 1.394
C3 -7.245 -5.397 -9.146 -0.011 -1.448 0.522
C4 0.886 -7.933 4.964 -0.047 -0.878 -0.969
C5 0.019 6.320 -6.494 -0.386 0.268 -1.291
C6 0.742 5.634 -0.896 -0.643 1.354 -0.416
F7 -1.973 -2.066 -1.003 0.550 2.290 -0.233
F8 1.676 -2.075 1.069 -1.631 2.254 -0.931
H9 0.504 0.173 2.790 1.620 0.429 0.518
H10 -0.276 1.093 -4.282 0.656 -1.394 2.679
H11 1.734 2.870 -1.196 -0.659 -2.455 0.821
H12 0.400 -0.187 -0.736 0.087 -1.674 -1.661
H13 -0.800 -0.491 2.811 -0.240 0.554 -2.456
H14 -1.136 -0.507 2.158 -0.775 1.116 0.573

CO/C=C/C=N\N:

Energy above the relaxed shape: 0.426 eV

atom Fx Fy Fz x y z
C1 1.453 -2.723 0.184 0.447 -1.461 -1.961
O2 -1.228 1.310 -0.889 1.222 -1.874 -0.764
C3 -1.704 1.723 -2.686 1.000 -1.077 0.318
C4 -0.041 -0.642 -0.577 0.224 0.051 0.372
C5 0.086 -0.417 -1.050 0.192 0.826 1.606
N6 -1.119 0.572 -0.336 -0.544 1.817 1.904
N7 -0.164 2.629 1.324 -1.488 2.150 0.922
H8 -0.354 0.295 0.708 0.732 -2.206 -2.735
H9 -0.666 0.000 0.253 -0.601 -1.517 -1.767
H10 0.490 1.436 0.180 0.719 -0.535 -2.382
H11 1.311 -0.819 2.111 1.601 -1.352 1.095
H12 0.530 -0.487 0.732 -0.346 0.429 -0.502
H13 1.001 -0.387 1.123 0.922 0.595 2.316
H14 -0.760 -1.648 -0.741 -1.919 1.384 0.505
H15 1.164 -0.842 -0.334 -2.225 2.767 1.326